Calculated deprotonation enthalpies (isolated molecules, 298.15 K, ±0.02 eV)

c1cc2c(cn1)CCN2

| ion formed | atom | deprotonation enthalpy (eV) |
| --- | --- | --- |
| c1cc2c(cn1)CC[N-]2 | N | 15.478 |

c1cc2c(cn1)OCN2

| ion formed | atom | deprotonation enthalpy (eV) |
| --- | --- | --- |
| c1cc2c(cn1)OC[N-]2 | N | 14.987 |